**Computed electron affinities of radicals (gas phase, 298.15 K, machine-learned potential, ±2 kJ/mol)**

radical: anion | electron affinity (kJ/mol)
- CC[C](N)C(=O)OCN(C)C: CC[C-](N)C(=O)OCN(C)C | 94
- CC[C](N)C(=O)OCc1ccccc1: CC[C-](N)C(=O)OCc1ccccc1 | 110
- CC[C](N)C(=O)OCCc1ccccc1: CC[C-](N)C(=O)OCCc1ccccc1 | 111
- CC[C](N)C(=O)OCS: CC[C-](N)C(=O)OCS | 114
- CC[C](N)C(=O)OCSC: CC[C-](N)C(=O)OCSC | 120
- CC[C](N)C(=O)OCCl: CC[C-](N)C(=O)OCCl | 125
- CC[C](N)C(=O)OCF: CC[C-](N)C(=O)OCF | 125
- CCC([NH])C(=O)OCCc1ccccc1: CCC([NH-])C(=O)OCCc1ccccc1 | 132
- CCC([NH])C(=O)OCN(C)C: CCC([NH-])C(=O)OCN(C)C | 133
- CCC([NH])C(=O)OCc1ccccc1: CCC([NH-])C(=O)OCc1ccccc1 | 137
- CCC([NH])C(=O)OCS: CCC([NH-])C(=O)OCS | 139
- CCC([NH])C(=O)OCCl: CCC([NH-])C(=O)OCCl | 140
- CCC([NH])C(=O)OCF: CCC([NH-])C(=O)OCF | 144
- CCC([NH])C(=O)OCSC: CCC([NH-])C(=O)OCSC | 146
- CCCOC(=O)[C](N)C(=O)O: CCCOC(=O)[C-](N)C(=O)O | 194
- CCC(N)C(=O)OC[S]: CCC(N)C(=O)OC[S-] | 240